**Bond dissociation enthalpies (calculated, isolated molecules, 298.15 K, from a machine-learned potential, ±0.02 eV)**

**CC(C)(C)c1csc(F)n1**

bond: radicals formed; bond dissociation enthalpy (eV)
- C-F: CC(C)(C)c1cs[c]n1 + fluorine atom, [F]; 5.329
- C-H: CC(C)(C)c1[c]sc(F)n1 + hydrogen atom, [H]; 5.126
- C-C: tert-butyl radical, C[C](C)C + Fc1n[c]cs1; 4.554
- C-H: [CH2]C(C)(C)c1csc(F)n1 + hydrogen atom, [H]; 4.457
- C-C: methyl radical, [CH3] + C[C](C)c1csc(F)n1; 3.295

**Cc1cccc(CCF)c1**

- C-F: [CH2]Cc1cccc(C)c1 + fluorine atom, [F]; 4.925
- C-H: Cc1cc[c]c(CCF)c1 + hydrogen atom, [H]; 4.899
- C-H: Cc1[c]ccc(CCF)c1 + hydrogen atom, [H]; 4.894
- C-H: Cc1[c]c(CCF)ccc1 + hydrogen atom, [H]; 4.880
- C-H: Cc1c[c]cc(CCF)c1 + hydrogen atom, [H]; 4.880
- C-C: Cc1c[c]ccc1 + [CH2]CF; 4.490
- C-C: methyl radical, [CH3] + FCCc1c[c]ccc1; 4.477
- C-H: Cc1cccc(C[CH]F)c1 + hydrogen atom, [H]; 4.332
- C-H: [CH2]c1cccc(CCF)c1 + hydrogen atom, [H]; 3.886
- C-H: Cc1cccc([CH]CF)c1 + hydrogen atom, [H]; 3.886
- C-C: [CH2]c1cccc(C)c1 + [CH2]F; 3.468

**CC#CCC(=O)C=O**

- C-C: methyl radical, [CH3] + [C]#CCC(=O)C=O; 5.487
- C-C: [C]#CC + [CH2]C(=O)C=O; 5.000
- C-H: [CH2]C#CCC(=O)C=O + hydrogen atom, [H]; 3.978
- C-H: CC#CCC(=O)[C]=O + hydrogen atom, [H]; 3.776
- C-H: CC#C[CH]C(=O)C=O + hydrogen atom, [H]; 3.543
- C-C: CC#CC[C]=O + formyl radical, [CH]=O; 3.142
- C-C: [CH2]C#CC + O=[C]C=O; 3.046

**CO[SiH2]OCF**

- O-Si: methoxy radical, C[O] + FCO[SiH2]; 5.232
- O-Si: CO[SiH2] + [O]CF; 5.120
- C-F: [CH2]O[SiH2]OC + fluorine atom, [F]; 5.035
- C-O: CO[SiH2][O] + [CH2]F; 4.503
- C-H: CO[SiH2]O[CH]F + hydrogen atom, [H]; 4.264
- C-H: [CH2]O[SiH2]OCF + hydrogen atom, [H]; 4.239
- Si-H: CO[SiH]OCF + hydrogen atom, [H]; 4.130
- C-O: methyl radical, [CH3] + [O][SiH2]OCF; 4.116

**CS(=O)(=O)c1ccc(C#N)cc1**

- C-C: CS(=O)(=O)c1cc[c]cc1 + [C]#N; 5.722
- C-H: CS(=O)(=O)c1[c]cc(C#N)cc1 + hydrogen atom, [H]; 4.989
- C-H: CS(=O)(=O)c1c[c]c(C#N)cc1 + hydrogen atom, [H]; 4.987
- C-H: [CH2]S(=O)(=O)c1ccc(C#N)cc1 + hydrogen atom, [H]; 4.525
- C-S: C[S](=O)=O + N#Cc1cc[c]cc1; 3.527
- C-S: methyl radical, [CH3] + N#Cc1ccc([S](=O)=O)cc1; 3.135

**CN(C)C1CCCC1C(=O)O**

- C-O: CN(C)C1CCCC1[C]=O + hydroxyl radical, [OH]; 4.791
- O-H: CN(C)C1CCCC1C([O])=O + hydrogen atom, [H]; 4.560
- C-H: CN(C)C1[CH]CCC1C(=O)O + hydrogen atom, [H]; 4.245
- C-H: CN(C)C1CC[CH]C1C(=O)O + hydrogen atom, [H]; 4.241
- C-H: CN(C)C1C[CH]CC1C(=O)O + hydrogen atom, [H]; 4.198
- C-H: [CH2]N(C)C1CCCC1C(=O)O + hydrogen atom, [H]; 4.112
- C-C: CN(C)C1[CH]CCC1 + O=[C]O; 4.000
- C-H: CN(C)[C]1CCCC1C(=O)O + hydrogen atom, [H]; 3.973
- C-H: CN(C)C1CCC[C]1C(=O)O + hydrogen atom, [H]; 3.888
- C-N: methyl radical, [CH3] + C[N]C1CCCC1C(=O)O; 3.421
- C-N: C[N]C + O=C(O)C1[CH]CCC1; 3.412